Conformers (calculated, gas phase, atoms numbered as in the SMILES, hydrogens last, from a machine-learned potential, ±0.4 kJ/mol)

**CO/N=C/CC(=O)c1cnnc(F)n1**

| conformer | shape | energy above the lowest (kJ/mol) |
| --- | --- | --- |
| 1 | C1-O2-N3-C4 -179°; N3-C4-C5-C6 -5°; C4-C5-C6-O7 111°; C5-C6-C8-C9 163° | 0.00 |
| 2 | C1-O2-N3-C4 -180°; N3-C4-C5-C6 124°; C4-C5-C6-O7 2°; C5-C6-C8-C9 178° | 2.67 |
| 3 | C1-O2-N3-C4 179°; N3-C4-C5-C6 -106°; C4-C5-C6-O7 114°; C5-C6-C8-C9 173° | 5.53 |

**CP(C)c1cc([S@@](C)=O)no1**

| conformer | shape | energy above the lowest (kJ/mol) |
| --- | --- | --- |
| 1 | C1-P2-C4-C5 123°; C5-C6-S7-C8 -131° | 0.00 |
| 2 | C1-P2-C4-C5 133°; C5-C6-S7-C8 -113° | 0.11 |
| 3 | C1-P2-C4-C5 -18°; C5-C6-S7-C8 -132° | 0.81 |
| 4 | C1-P2-C4-C5 17°; C5-C6-S7-C8 -125° | 0.97 |
| 5 | C1-P2-C4-C5 -53°; C5-C6-S7-C8 -127° | 6.42 |